Computed forces (±0.009 eV/Å), one bond to hydrogen stretched or pressed. Atoms in the order of the SMILES, hydrogens last

molecule	bond	relaxed length (Å)	length (Å)	force on H, away from its neighbour (eV/Å)	energy above the relaxed shape (eV)
CC(=O)O/N=C\CO	C6–H12	1.09	1.41	-4.79	1.05